## Tautomers (calculated, isolated molecules, 298.15 K, ±0.013 eV)

tautomer A: tautomer B, ΔH (A to B) (eV), ΔG (A to B) (eV)
- O=C(O)C(O)Cl: OC(O)=C(O)Cl, 1.207, 1.181
- O=C(O)C(O)Cl: O=C(Cl)C(O)O, 0.459, 0.441